Conformers of CS(=O)(=O)[C@H]1CCN(S(C)(=O)=O)C(=O)C1 (computed, gas phase, atoms numbered as in the SMILES, hydrogens last, machine-learned potential, ±0.4 kJ/mol)

conformer	shape	relative energy (kJ/mol)
1	C1-S2-C5-C6 165°; C7-N8-S9-C10 103°	0.00
2	C1-S2-C5-C6 177°; C7-N8-S9-C10 133°	2.91
3	C1-S2-C5-C6 -176°; C7-N8-S9-C10 124°	4.02
4	C1-S2-C5-C6 177°; C7-N8-S9-C10 -114°	5.26
5	C1-S2-C5-C6 70°; C7-N8-S9-C10 134°	5.90